**Binding of pairs of molecules (computed, isolated molecules, best geometry found, against the relaxed molecules far apart, from a machine-learned potential, ±0.004 eV)**

| pair | binding energy (eV) | closest contact |
| --- | --- | --- |
| ClC/N=C/Br with ethane (CC) | 0.119 | N···H 2.83 Å |
| chloromethane (CCl) with cyclopentadiene (C1=CCC=C1) | 0.140 | H···H 2.48 Å |
| CC=C=CF with bromomethane (CBr) | 0.151 | F···H 2.81 Å |
| C=C/C=C/S with fluorobenzene (Fc1ccccc1) | 0.193 | H···F 2.65 Å |
| O=C(F)C[SiH3] with tetrahydrofuran (C1CCOC1) | 0.316 | F···H 2.45 Å |
| C=CC(=C)CO with acetic acid (CC(=O)O) | 0.479 | O···H 1.81 Å |

16
ClC/N=C/Br and CC, binding energy 0.119 eV
Cl 2.22 -1.40 -0.07
C 0.74 -2.35 -0.32
N -0.31 -1.84 0.54
C -1.30 -1.35 -0.06
Br -2.76 -0.65 0.90
H 0.50 -2.30 -1.38
H 0.97 -3.37 -0.02
H -1.42 -1.26 -1.14
C -0.01 1.82 -0.55
C 0.35 1.81 0.93
H -1.04 1.51 -0.70
H 0.10 2.82 -0.97
H 0.63 1.15 -1.11
H 1.38 2.13 1.09
H 0.25 0.81 1.36
H -0.30 2.48 1.50

16
CCl and C1=CCC=C1, binding energy 0.140 eV
C 0.15 -1.82 -1.64
Cl 0.25 -3.08 -0.38
H 1.14 -1.71 -2.08
H -0.56 -2.15 -2.39
H -0.16 -0.89 -1.18
C -0.31 1.79 -0.20
C -1.23 1.08 0.49
C -0.52 0.14 1.42
C 0.92 0.41 1.15
C 1.03 1.38 0.21
H -0.52 2.56 -0.94
H -2.30 1.16 0.40
H -0.78 -0.91 1.22
H -0.79 0.34 2.46
H 1.74 -0.10 1.64
H 1.95 1.79 -0.18

15
CC=C=CF and CBr, binding energy 0.151 eV
C 1.24 -1.71 0.09
C 1.21 -0.30 0.62
C 0.25 0.19 1.37
C -0.69 0.66 2.13
F -1.78 1.27 1.61
H 2.15 -2.21 0.40
H 1.22 -1.69 -1.00
H 0.39 -2.28 0.45
H 2.03 0.35 0.34
H -0.70 0.64 3.21
C -1.22 1.04 -1.74
Br 0.40 0.82 -2.78
H -2.03 1.25 -2.43
H -1.07 1.85 -1.05
H -1.40 0.11 -1.20